## Computed bonds broken and formed (isolated molecules, 298.15 K, bond dissociation enthalpies in kJ/mol, machine-learned potential, ±1.9 kJ/mol)

N=C=NC[N+](=O)[O-] + N → N[N+](=O)[O-] + CN=C=N: ΔH 64.1 kJ/mol
  broken: N-C in N=C=NC[N+](=O)[O-] 221.2, N-H in N 448.6
  formed: N-N in N[N+](=O)[O-] 215.4, C-H in CN=C=N 390.3